**Enthalpies of homolysis (calculated, gas phase, 298.15 K, from a machine-learned potential, ±1.9 kJ/mol)**

SC1CCOC1

{"bond": "C-S", "radicals_formed": "[SH] + [CH]1CCOC1", "enthalpy_of_homolysis_kj_per_mol": 304}
{"bond": "S-H", "radicals_formed": "[S]C1CCOC1 + [H]", "enthalpy_of_homolysis_kj_per_mol": 367}
{"bond": "C-H", "radicals_formed": "SC1[CH]OCC1 + [H]", "enthalpy_of_homolysis_kj_per_mol": 384}
{"bond": "C-H", "radicals_formed": "S[C]1CCOC1 + [H]", "enthalpy_of_homolysis_kj_per_mol": 388}
{"bond": "C-H", "radicals_formed": "SC1C[CH]OC1 + [H]", "enthalpy_of_homolysis_kj_per_mol": 391}
{"bond": "C-H", "radicals_formed": "SC1[CH]COC1 + [H]", "enthalpy_of_homolysis_kj_per_mol": 405}

N#CCSSCCCO

{"bond": "C-S", "radicals_formed": "[CH2]C#N + OCCCS[S]", "enthalpy_of_homolysis_kj_per_mol": 210}
{"bond": "C-S", "radicals_formed": "N#CCS[S] + [CH2]CCO", "enthalpy_of_homolysis_kj_per_mol": 267}
{"bond": "S-S", "radicals_formed": "N#CC[S] + OCCC[S]", "enthalpy_of_homolysis_kj_per_mol": 288}
{"bond": "C-C", "radicals_formed": "[CH2]CSSCC#N + [CH2]O", "enthalpy_of_homolysis_kj_per_mol": 364}
{"bond": "C-H", "radicals_formed": "N#C[CH]SSCCCO + [H]", "enthalpy_of_homolysis_kj_per_mol": 365}
{"bond": "C-C", "radicals_formed": "[CH2]SSCC#N + [CH2]CO", "enthalpy_of_homolysis_kj_per_mol": 365}
{"bond": "C-H", "radicals_formed": "N#CCSS[CH]CCO + [H]", "enthalpy_of_homolysis_kj_per_mol": 397}
{"bond": "C-O", "radicals_formed": "[CH2]CCSSCC#N + [OH]", "enthalpy_of_homolysis_kj_per_mol": 399}
{"bond": "C-H", "radicals_formed": "N#CCSSCC[CH]O + [H]", "enthalpy_of_homolysis_kj_per_mol": 401}
{"bond": "C-H", "radicals_formed": "N#CCSSC[CH]CO + [H]", "enthalpy_of_homolysis_kj_per_mol": 408}
{"bond": "O-H", "radicals_formed": "N#CCSSCCC[O] + [H]", "enthalpy_of_homolysis_kj_per_mol": 443}
{"bond": "C-C", "radicals_formed": "[C]#N + [CH2]SSCCCO", "enthalpy_of_homolysis_kj_per_mol": 474}